# Conformers (computed, isolated molecules, atoms numbered as in the SMILES, hydrogens last, ±0.1 kcal/mol)

## COC(=O)C[C@H](C(=O)O)C1CC1

conformer: shape | energy above the lowest (kcal/mol)
- 1: C1-O2-C3-O4 1°; O2-C3-C5-C6 -150°; C3-C5-C6-C7 -164°; C5-C6-C7-O8 -26°; C6-C7-O9-H19 177° | 0.00
- 2: C1-O2-C3-O4 0°; O2-C3-C5-C6 175°; C3-C5-C6-C7 -58°; C5-C6-C7-O8 150°; C6-C7-O9-H19 -178° | 0.32
- 3: C1-O2-C3-O4 0°; O2-C3-C5-C6 173°; C3-C5-C6-C7 58°; C5-C6-C7-O8 -145°; C6-C7-O9-H19 179° | 0.79
- 4: C1-O2-C3-O4 1°; O2-C3-C5-C6 -171°; C3-C5-C6-C7 -79°; C5-C6-C7-O8 -108°; C6-C7-O9-H19 -5°; hydrogen bond O9-H···O4 1.83 Å | 0.83
- 5: C1-O2-C3-O4 1°; O2-C3-C5-C6 138°; C3-C5-C6-C7 -79°; C5-C6-C7-O8 -121°; C6-C7-O9-H19 -179° | 1.42

## CC(=O)Nc1ccnc(NS(=O)(=O)c2nnno2)c1B(O)O

- 1: C1-C2-N4-C5 -177°; C2-N4-C5-C6 4°; N8-C9-N10-S11 -24°; C9-N10-S11-O12 -52°; N10-S11-C14-N15 49°; hydrogen bond N4-H···O22 1.86 Å | 0.00
- 2: C1-C2-N4-C5 -176°; C2-N4-C5-C6 2°; N8-C9-N10-S11 6°; C9-N10-S11-O12 -170°; N10-S11-C14-N15 -42°; hydrogen bond N4-H···O22 1.85 Å; hydrogen bond N10-H···O21 1.89 Å | 1.87
- 3: C1-C2-N4-C5 -177°; C2-N4-C5-C6 -1°; N8-C9-N10-S11 -3°; C9-N10-S11-O12 169°; N10-S11-C14-N15 42°; hydrogen bond N4-H···O22 1.85 Å; hydrogen bond N10-H···O21 1.88 Å | 1.88

## C#C[C@H](C=O)/C=C/OC

- 1: C2-C3-C4-O5 136°; C2-C3-C6-C7 8°; C6-C7-O8-C9 -1° | 0.00
- 2: C2-C3-C4-O5 -141°; C2-C3-C6-C7 -6°; C6-C7-O8-C9 -1° | 0.78
- 3: C2-C3-C4-O5 -129°; C2-C3-C6-C7 -116°; C6-C7-O8-C9 1° | 1.20
- 4: C2-C3-C4-O5 132°; C2-C3-C6-C7 9°; C6-C7-O8-C9 169° | 2.07

## CC(=O)OCOC(=O)[C@H](N)C=O

- 1: C1-C2-O4-C5 179°; C2-O4-C5-O6 -81°; O4-C5-O6-C7 -81°; C5-O6-C7-O8 -2°; O6-C7-C9-N10 -175°; hydrogen bond N10-H···O8 2.26 Å; hydrogen bond N10-H···O12 2.19 Å | 0.00
- 2: C1-C2-O4-C5 178°; C2-O4-C5-O6 -179°; O4-C5-O6-C7 80°; C5-O6-C7-O8 4°; O6-C7-C9-N10 -171°; hydrogen bond N10-H···O8 2.26 Å; hydrogen bond N10-H···O12 2.20 Å | 0.95
- 3: C1-C2-O4-C5 179°; C2-O4-C5-O6 -79°; O4-C5-O6-C7 -82°; C5-O6-C7-O8 -3°; O6-C7-C9-N10 16° | 1.51
- 4: C1-C2-O4-C5 -178°; C2-O4-C5-O6 80°; O4-C5-O6-C7 -175°; C5-O6-C7-O8 2°; O6-C7-C9-N10 -158° | 1.71
- 5: C1-C2-O4-C5 -178°; C2-O4-C5-O6 -177°; O4-C5-O6-C7 -83°; C5-O6-C7-O8 3°; O6-C7-C9-N10 -159° | 2.19